**Geometry, computed (isolated molecules, Å, at the energy minimum)**

22
C8H8FN3O2
N -3.712 1.664 1.762
C 1.156 -0.967 -1.366
O -3.671 0.722 -0.245
O 3.152 -1.887 -0.515
H 0.598 -1.895 -1.193
H 0.717 -0.463 -2.228
H -1.336 -0.257 -1.377
H 2.637 -1.975 -2.530
N -4.468 1.365 0.821
C -1.284 0.203 -0.404
H 4.087 -2.036 -0.658
C -2.421 0.709 0.217
C -0.091 0.323 0.309
N 1.111 -0.094 -0.214
C 2.596 -1.290 -1.680
H 1.813 -0.322 0.472
C -1.213 1.396 2.174
C -0.067 0.921 1.601
H 3.131 -0.373 -1.935
H 0.868 1.011 2.135
F -1.186 1.952 3.382
C -2.418 1.294 1.474
SMILES: OCCNc1cc(F)c2nnoc2c1

23
C7H9ClN4O2
C -1.176 0.089 1.702
H 0.792 1.039 -3.120
H -2.741 -1.177 2.441
Cl 3.146 -0.415 -3.028
C 2.248 -0.787 -1.600
C 0.977 -1.488 0.568
C 0.544 -0.285 -0.034
H -1.793 -1.903 1.140
H 0.728 3.654 -0.336
O 0.834 2.701 -0.383
C -2.244 -0.972 1.495
H -0.459 -0.227 2.464
N -0.515 0.425 0.449
N 1.955 -2.247 0.114
N 0.662 2.452 -1.755
O -3.241 -0.527 0.600
C 0.873 1.228 -2.057
H -2.800 -0.294 -0.221
H -0.483 1.407 0.225
H -1.660 0.996 2.058
H 0.501 -1.862 1.463
N 2.618 -1.896 -0.992
C 1.232 0.090 -1.195
SMILES: OCCNc1cnnc(Cl)c1/C=N\O